**Calculated geometry (isolated molecules, Å, at the energy minimum)**

46
C16H23N3O3S
H -2.0849 -0.6708 0.0876
H 3.4227 -1.4062 -1.3631
C 0.5195 2.2894 1.7902
C -2.7626 -1.4444 2.4665
H -0.8303 -0.5337 2.8344
H 1.1507 -1.4897 2.4647
C -1.9586 1.9868 2.3680
C -1.5285 -0.1015 0.8357
H 0.2262 1.8363 -2.9707
H -2.8203 2.5723 2.6920
H 0.0340 -0.9591 -2.8046
C -1.3508 -1.0621 2.0345
H -3.1039 -2.2980 1.8863
H -1.6185 1.4540 3.2603
H 3.2445 0.9933 -2.0367
H 2.4409 0.3457 -4.4782
H 0.7558 1.8011 2.7423
H 0.4971 1.7488 -4.7979
O 2.4185 -2.0785 -3.0528
C -2.4915 0.9788 1.3475
C 3.1408 -1.0825 -2.3692
C 0.6377 1.3324 0.6503
C 1.4968 0.4792 -1.1325
N 0.7426 -2.2839 2.0078
C 0.8108 1.4659 -3.8038
H -1.3445 -1.1433 -1.7032
O -1.0060 -3.1100 0.8490
C 2.4436 0.2875 -2.2797
O 0.2129 -2.4807 -1.5103
C -0.8590 2.9353 1.8969
S -3.8349 -0.0048 2.1038
H -1.1281 3.3758 0.9336
N 1.7176 1.3808 -0.1991
H -0.2465 -2.8485 -0.7369
C -0.2604 -1.1899 -1.7858
H 1.7612 -2.4578 -2.4556
N 0.3062 -0.1664 -0.9265
C 1.8829 0.6980 -3.6182
C -0.5375 -2.2531 1.5933
H 4.0597 -0.9376 -2.9380
H 1.3521 -2.9796 1.6137
H -2.8156 -1.6826 3.5259
C -0.2538 0.3815 0.2299
H 1.2806 3.0536 1.6378
H -2.9175 1.5120 0.4965
H -0.8016 3.7558 2.6142

Structure: C=C[C@H](CO)c1nc2c(n1CO)[C@H]1[C@H](C(N)=O)CS[C@H]1CCC2